**Electron affinities of radicals (computed, gas phase, 298.15 K, ±2 kJ/mol)**

radical: anion, electron affinity (kJ/mol)
- COCc1ccnc(C[NH])n1: COCc1ccnc(C[NH-])n1, 105